Cleavage of the disulfide with hydrogen with [H][H] by substituent, computed (gas phase, 298.15 K, from a machine-learned potential, ±0.4 kcal/mol)

substituent: molecule | product | reaction enthalpy (kcal/mol)
- trifluoromethoxy: O=CCSSCOC(F)(F)F | FC(F)(F)OCS + O=CCS | -5.4
- H: CSSCC=O | CS + O=CCS | -4.6
- cyano: N#CCSSCC=O | N#CCS + O=CCS | -4.5
- benzyl: O=CCSSCCc1ccccc1 | O=CCS + SCCc1ccccc1 | -4.1
- vinyl: C=CCSSCC=O | C=CCS + O=CCS | -3.9
- methoxy: COCSSCC=O | COCS + O=CCS | -3.4
- carbamoyl: NC(=O)CSSCC=O | NC(=O)CS + O=CCS | -3.0
- hydroxymethyl: O=CCSSCCO | O=CCS + OCCS | -2.6